# Isomers of C12H16N2O2S (computed, gas phase, 298.15 K, ±1.1 kJ/mol)

isomer,relative enthalpy (kJ/mol)
CO[C@@H]1C[C@@H](/C=C/c2ccncc2)[C@@H](NO)S1,0.0
CO[C@@H]1C[C@@H](/C=C/c2ccncc2)[C@H](NO)S1,0.1
CO[C@@H]1C[C@H](/C=C/c2ccncc2)[C@@H](NO)S1,4.2
CO[C@@H]1C[C@@H](/C=C\c2ccncc2)[C@@H](NO)S1,10.6